## Isomers of C8H12BNO2, calculated (gas phase, 298.15 K, ±0.2 kcal/mol)

isomer,enthalpy above the lowest of these (kcal/mol)
C=C[C@H](C#N)C[C@@H](C=C)B(O)O,0.0
C=C[C@H](C#N)C[C@H](C=C)B(O)O,2.0